Computed conformers (gas phase, atoms numbered as in the SMILES, hydrogens last, from a machine-learned potential, ±0.4 kJ/mol):

C=C[C@H](CN)C[C@@H](C=C)c1ccc(F)cc1:

conformer	shape	energy above the lowest (kJ/mol)
1	C1-C2-C3-C4 -112°; C2-C3-C4-N5 64°; C3-C4-N5-H23 62°; C2-C3-C6-C7 -62°; C3-C6-C7-C8 178°	0.00
2	C1-C2-C3-C4 -118°; C2-C3-C4-N5 -64°; C3-C4-N5-H23 -77°; C2-C3-C6-C7 -66°; C3-C6-C7-C8 176°	4.51
3	C1-C2-C3-C4 -118°; C2-C3-C4-N5 178°; C3-C4-N5-H23 81°; C2-C3-C6-C7 -59°; C3-C6-C7-C8 -180°	4.71
4	C1-C2-C3-C4 120°; C2-C3-C4-N5 -72°; C3-C4-N5-H23 177°; C2-C3-C6-C7 -179°; C3-C6-C7-C8 59°	6.49
5	C1-C2-C3-C4 -112°; C2-C3-C4-N5 62°; C3-C4-N5-H23 -52°; C2-C3-C6-C7 -174°; C3-C6-C7-C8 57°	7.02

C=C[C@H](CN)C[C@H](C=C)c1ccc([N+](=O)[O-])cc1:

conformer	shape	energy above the lowest (kJ/mol)
1	C1-C2-C3-C4 -114°; C2-C3-C4-N5 63°; C3-C4-N5-H25 61°; C2-C3-C6-C7 -67°; C3-C6-C7-C8 -71°	0.00
2	C1-C2-C3-C4 -8°; C2-C3-C4-N5 -74°; C3-C4-N5-H25 180°; C2-C3-C6-C7 180°; C3-C6-C7-C8 -178°	2.00
3	C1-C2-C3-C4 -112°; C2-C3-C4-N5 -60°; C3-C4-N5-H25 76°; C2-C3-C6-C7 -64°; C3-C6-C7-C8 -69°	2.04
4	C1-C2-C3-C4 -106°; C2-C3-C4-N5 62°; C3-C4-N5-H25 64°; C2-C3-C6-C7 -69°; C3-C6-C7-C8 -163°	3.12
5	C1-C2-C3-C4 -119°; C2-C3-C4-N5 168°; C3-C4-N5-H25 -64°; C2-C3-C6-C7 -168°; C3-C6-C7-C8 -179°	4.00